Computed bond dissociation enthalpies (gas phase, 298.15 K, from a machine-learned potential, ±0.5 kcal/mol)

**2-(2-oxopropyl)furan, CC(=O)Cc1ccco1**

{"bond": "C-H", "radicals_formed": "CC(=O)Cc1cc[c]o1 + hydrogen atom, [H]", "bond_dissociation_enthalpy_kcal_per_mol": 120.0}
{"bond": "C-H", "radicals_formed": "CC(=O)Cc1c[c]co1 + hydrogen atom, [H]", "bond_dissociation_enthalpy_kcal_per_mol": 120.0}
{"bond": "C-H", "radicals_formed": "CC(=O)Cc1[c]cco1 + hydrogen atom, [H]", "bond_dissociation_enthalpy_kcal_per_mol": 120.0}
{"bond": "C-C", "radicals_formed": "[CH2]C(C)=O + [c]1ccco1", "bond_dissociation_enthalpy_kcal_per_mol": 105.9}
{"bond": "C-H", "radicals_formed": "[CH2]C(=O)Cc1ccco1 + hydrogen atom, [H]", "bond_dissociation_enthalpy_kcal_per_mol": 96.2}
{"bond": "C-C", "radicals_formed": "methyl radical, [CH3] + O=[C]Cc1ccco1", "bond_dissociation_enthalpy_kcal_per_mol": 85.8}
{"bond": "C-H", "radicals_formed": "CC(=O)[CH]c1ccco1 + hydrogen atom, [H]", "bond_dissociation_enthalpy_kcal_per_mol": 78.9}
{"bond": "C-C", "radicals_formed": "acetyl radical, C[C]=O + [CH2]c1ccco1", "bond_dissociation_enthalpy_kcal_per_mol": 67.8}

**O=C(CCl)CB(O)O**

{"bond": "B-O", "radicals_formed": "O=C(CCl)C[B]O + hydroxyl radical, [OH]", "bond_dissociation_enthalpy_kcal_per_mol": 151.2}
{"bond": "O-H", "radicals_formed": "[O]B(O)CC(=O)CCl + hydrogen atom, [H]", "bond_dissociation_enthalpy_kcal_per_mol": 116.7}
{"bond": "C-B", "radicals_formed": "[CH2]C(=O)CCl + O[B]O", "bond_dissociation_enthalpy_kcal_per_mol": 101.8}
{"bond": "C-H", "radicals_formed": "O=C([CH]B(O)O)CCl + hydrogen atom, [H]", "bond_dissociation_enthalpy_kcal_per_mol": 91.8}
{"bond": "C-H", "radicals_formed": "O=C([CH]Cl)CB(O)O + hydrogen atom, [H]", "bond_dissociation_enthalpy_kcal_per_mol": 89.1}
{"bond": "C-C", "radicals_formed": "O=[C]CCl + [CH2]B(O)O", "bond_dissociation_enthalpy_kcal_per_mol": 84.2}
{"bond": "C-C", "radicals_formed": "O=[C]CB(O)O + [CH2]Cl", "bond_dissociation_enthalpy_kcal_per_mol": 80.7}
{"bond": "C-Cl", "radicals_formed": "[CH2]C(=O)CB(O)O + chlorine atom, [Cl]", "bond_dissociation_enthalpy_kcal_per_mol": 75.4}

**OCC(O)CC(F)(F)F**

{"bond": "C-F", "radicals_formed": "OCC(O)C[C](F)F + fluorine atom, [F]", "bond_dissociation_enthalpy_kcal_per_mol": 127.4}
{"bond": "O-H", "radicals_formed": "[O]C(CO)CC(F)(F)F + hydrogen atom, [H]", "bond_dissociation_enthalpy_kcal_per_mol": 108.1}
{"bond": "O-H", "radicals_formed": "[O]CC(O)CC(F)(F)F + hydrogen atom, [H]", "bond_dissociation_enthalpy_kcal_per_mol": 106.7}
{"bond": "C-H", "radicals_formed": "OCC(O)[CH]C(F)(F)F + hydrogen atom, [H]", "bond_dissociation_enthalpy_kcal_per_mol": 102.9}
{"bond": "C-C", "radicals_formed": "[CH2]C(O)CO + F[C](F)F", "bond_dissociation_enthalpy_kcal_per_mol": 100.9}
{"bond": "C-O", "radicals_formed": "OC[CH]CC(F)(F)F + hydroxyl radical, [OH]", "bond_dissociation_enthalpy_kcal_per_mol": 97.1}
{"bond": "C-O", "radicals_formed": "hydroxyl radical, [OH] + [CH2]C(O)CC(F)(F)F", "bond_dissociation_enthalpy_kcal_per_mol": 97.0}
{"bond": "C-H", "radicals_formed": "O[CH]C(O)CC(F)(F)F + hydrogen atom, [H]", "bond_dissociation_enthalpy_kcal_per_mol": 96.4}
{"bond": "C-H", "radicals_formed": "OC[C](O)CC(F)(F)F + hydrogen atom, [H]", "bond_dissociation_enthalpy_kcal_per_mol": 94.5}
{"bond": "C-C", "radicals_formed": "O[CH]CO + [CH2]C(F)(F)F", "bond_dissociation_enthalpy_kcal_per_mol": 88.8}
{"bond": "C-C", "radicals_formed": "[CH2]O + O[CH]CC(F)(F)F", "bond_dissociation_enthalpy_kcal_per_mol": 85.2}

**O=S(=O)(CBr)NCF**

{"bond": "C-F", "radicals_formed": "[CH2]NS(=O)(=O)CBr + fluorine atom, [F]", "bond_dissociation_enthalpy_kcal_per_mol": 112.4}
{"bond": "N-H", "radicals_formed": "O=S(=O)(CBr)[N]CF + hydrogen atom, [H]", "bond_dissociation_enthalpy_kcal_per_mol": 107.3}
{"bond": "C-H", "radicals_formed": "O=S(=O)(CBr)N[CH]F + hydrogen atom, [H]", "bond_dissociation_enthalpy_kcal_per_mol": 101.2}
{"bond": "C-H", "radicals_formed": "O=S(=O)([CH]Br)NCF + hydrogen atom, [H]", "bond_dissociation_enthalpy_kcal_per_mol": 99.4}
{"bond": "C-N", "radicals_formed": "[NH]S(=O)(=O)CBr + [CH2]F", "bond_dissociation_enthalpy_kcal_per_mol": 97.1}
{"bond": "N-S", "radicals_formed": "O=[S](=O)CBr + [NH]CF", "bond_dissociation_enthalpy_kcal_per_mol": 77.3}
{"bond": "C-S", "radicals_formed": "O=[S](=O)NCF + [CH2]Br", "bond_dissociation_enthalpy_kcal_per_mol": 71.3}
{"bond": "C-Br", "radicals_formed": "[CH2]S(=O)(=O)NCF + bromine atom, [Br]", "bond_dissociation_enthalpy_kcal_per_mol": 68.7}